Calculated enthalpies of isomers (gas phase, 298.15 K):

C7H7NO (±1.7 kJ/mol):

isomer: enthalpy above the lowest of these (kJ/mol)
- N#C[C@H]1C=C[C@@H](O)C=C1: 0.0
- N#CCC1C=COC=C1: 5.5

C12H24O (±1 kJ/mol):

- CCO[C@@H]1CCC[C@H](C(C)C)CC1: 0.0
- CCO[C@@H]1CCC[C@@H](C(C)C)CC1: 0.2

C14H12N4O3 (±4 kJ/mol):

- COC(=O)c1cnc(C(N)=O)cc1/N=N/c1ccccc1: 0.0
- C[C@@H](O)c1ccc(Oc2cccc3nc(O)cnc23)nn1: 40.5

C7H14N2O2 (±0.9 kJ/mol):

- CN(C)[C@@H]1CC[C@@H]([N+](=O)[O-])C1: 0.0
- CN(C)[C@@H]1CC[C@H]([N+](=O)[O-])C1: 1.7

C17H17N (±1.2 kJ/mol):

- C(/Cc1ccccc1)=C(\c1ccncc1)C1CC1: 0.0
- C(/Cc1ccccc1)=C(/c1ccncc1)C1CC1: 0.3

C15H22N2O2S (±1.3 kJ/mol):

- O[C@@H](c1cnc[nH]1)[C@@H]1C[C@H]2C[C@@H]3COCC[C@@H]3[C@H]2CS1: 0.0
- O[C@@H](c1cnc[nH]1)[C@@H]1C[C@H]2C[C@H]3COCC[C@@H]3[C@H]2CS1: 1.3
- O[C@@H](c1cnc[nH]1)[C@@H]1C[C@@H]2C[C@H]3COCC[C@H]3[C@H]2CS1: 3.4
- O[C@@H](c1cnc[nH]1)[C@@H]1C[C@@H]2C[C@@H]3COCC[C@@H]3[C@@H]2CS1: 13.7

C10H13N7O3S (±4 kJ/mol):

- CS(=O)(=O)c1cnc(NC(=O)Nc2c[nH]nn2)c(CN)c1: 0.0
- COc1nc(S)c(C)nc1NC(=O)N(CN)c1ncno1: 32.6
- Nc1nc(S[C@@H]2CCCCN2)n(C(=O)Oc2nnco2)n1: 83.7
- COc1nc(Oc2nnn[nH]2)cc(O[C@@H]2CNCSC2)n1: 145.1
- COC(=O)c1cnnc(N(CSC)[C@@H](C)c2nnno2)n1: 280.0

C8H14O2 (±0.8 kJ/mol):

- CC(=O)C/C=C\CCCO: 0.0
- CC(=O)C/C=C/CCCO: 3.6